Calculated reaction enthalpies from bond strengths (isolated molecules, 298.15 K, bond dissociation enthalpies in kJ/mol, machine-learned potential, ±2 kJ/mol)

CC1C(=O)NC1c1ccncc1 + OO -> CC1C(=O)NC1O + Oc1ccncc1; broken C-C in CC1C(=O)NC1c1ccncc1 428, O-O in OO 210; formed C-O in CC1C(=O)NC1O 415, C-O in Oc1ccncc1 470; ΔH 638 - 885 = -247 kJ/mol

C[Si](C)(C)c1ccccn1 + BrBr -> Br + C[Si](C)(C)c1cc(Br)ccn1; broken H-C in C[Si](C)(C)c1ccccn1 461, Br-Br in BrBr 192; formed H-Br in Br 365, C-Br in C[Si](C)(C)c1cc(Br)ccn1 338; ΔH 653 - 703 = -50 kJ/mol